**Vibrations of C1C[C@H]2CC[C@H]3CSCC[C@@]23CO1, C11H18OS (computed, isolated molecules, harmonic)**

Frequencies (harmonic, cm-1): 101, 133, 178, 182, 215, 260, 284, 312, 346, 368, 402, 448, 458, 489, 529, 597, 606, 631, 681, 719, 744, 809, 836, 853, 867, 913, 920, 956, 978, 986, 1000, 1017, 1030, 1052, 1070, 1086, 1102, 1134, 1148, 1151, 1173, 1193, 1211, 1230, 1238, 1258, 1262, 1283, 1296, 1312, 1315, 1325, 1326, 1343, 1355, 1366, 1377, 1388, 1406, 1413, 1420, 1468, 1475, 1483, 1493, 1498, 1502, 1508, 1520, 2964, 2972, 2978, 2996, 3034, 3039, 3044, 3048, 3055, 3063, 3086, 3090, 3093, 3094, 3097, 3107, 3110, 3113
Zero-point energy: 7.563 eV
Entropy at 298.15 K (vibrations below 60 cm^-1 counted as 60): 424.1 J/(mol K)
Rotational constants (GHz): 1.246, 0.591, 0.492